# Electron affinities of radicals, computed (isolated molecules, 298.15 K, ±0.5 kcal/mol)

{"radical": "NCCNC(=O)[CH]C1CC1", "anion": "NCCNC(=O)[CH-]C1CC1", "electron_affinity_kcal_per_mol": 33.0}
{"radical": "[NH]CCNC(=O)CC1CC1", "anion": "[NH-]CCNC(=O)CC1CC1", "electron_affinity_kcal_per_mol": 33.5}
{"radical": "NCC[N]C(=O)CC1CC1", "anion": "NCC[N-]C(=O)CC1CC1", "electron_affinity_kcal_per_mol": 64.9}